## Conformers, calculated (isolated molecules, atoms numbered as in the SMILES, hydrogens last, ±0.1 kcal/mol)

### O=C(N/C=N/c1cccnn1)c1n[nH]c(Br)c1[N+](=O)[O-]

conformer,shape,ΔE (kcal/mol)
1,O1-C2-N3-C4 3°; C2-N3-C4-N5 180°; C4-N5-C6-C7 -154°; O1-C2-C12-N13 -160°; C15-C17-N18-O19 -134°,0.00
2,O1-C2-N3-C4 -1°; C2-N3-C4-N5 -179°; C4-N5-C6-C7 -176°; O1-C2-C12-N13 158°; C15-C17-N18-O19 136°,0.33
3,O1-C2-N3-C4 3°; C2-N3-C4-N5 -176°; C4-N5-C6-C7 -151°; O1-C2-C12-N13 17°; C15-C17-N18-O19 153°; hydrogen bond N3-H···O19 1.86 Å,1.45
4,O1-C2-N3-C4 175°; C2-N3-C4-N5 180°; C4-N5-C6-C7 -177°; O1-C2-C12-N13 123°; C15-C17-N18-O19 154°,1.96
5,O1-C2-N3-C4 180°; C2-N3-C4-N5 5°; C4-N5-C6-C7 -151°; O1-C2-C12-N13 -62°; C15-C17-N18-O19 -15°,2.48

### C#C[SiH2]CCF

conformer,shape,ΔE (kcal/mol)
1,C2-Si3-C4-C5 -59°; Si3-C4-C5-F6 -180°,0.00
2,C2-Si3-C4-C5 -53°; Si3-C4-C5-F6 -56°,0.47
3,C2-Si3-C4-C5 -180°; Si3-C4-C5-F6 -180°,0.55
4,C2-Si3-C4-C5 -81°; Si3-C4-C5-F6 53°,1.54

### COCCN(C=O)COc1ccccc1

conformer,shape,ΔE (kcal/mol)
1,C1-O2-C3-C4 -178°; O2-C3-C4-N5 62°; C3-C4-N5-C6 87°; C4-N5-C6-O7 -4°; C4-N5-C8-O9 -70°,0.00
2,C1-O2-C3-C4 -178°; O2-C3-C4-N5 63°; C3-C4-N5-C6 82°; C4-N5-C6-O7 0°; C4-N5-C8-O9 -63°,0.10
3,C1-O2-C3-C4 -179°; O2-C3-C4-N5 178°; C3-C4-N5-C6 -81°; C4-N5-C6-O7 -3°; C4-N5-C8-O9 -75°,1.68
4,C1-O2-C3-C4 66°; O2-C3-C4-N5 47°; C3-C4-N5-C6 -124°; C4-N5-C6-O7 2°; C4-N5-C8-O9 68°,1.70
5,C1-O2-C3-C4 -168°; O2-C3-C4-N5 78°; C3-C4-N5-C6 123°; C4-N5-C6-O7 -179°; C4-N5-C8-O9 86°,1.88

### C[Si](C)(C)[C@@H]1[C@H]2[C@H](c3ccc(N)cc3)[C@H]21

conformer,shape,ΔE (kcal/mol)
1,C1-Si2-C5-C6 -84°; C6-C7-C8-C9 145°; C10-C11-N12-H30 27°,0.00
2,C1-Si2-C5-C6 -85°; C6-C7-C8-C9 37°; C10-C11-N12-H30 156°,1.69
3,C1-Si2-C5-C6 35°; C6-C7-C8-C9 -126°; C10-C11-N12-H30 156°,1.75

### O=C1C=CC(=O)C(CCl)=C1

conformer,shape,ΔE (kcal/mol)
1,C5-C7-C8-Cl9 -179°,0.00
2,C5-C7-C8-Cl9 -80°,0.82

### CS(=O)(=O)N1CCO[C@H](CO)C1

conformer,shape,ΔE (kcal/mol)
1,C1-S2-N5-C6 71°; O8-C9-C10-O11 -59°; C9-C10-O11-H23 56°; S2 on N5 equatorial; C10 on C9 equatorial,0.00
2,C1-S2-N5-C6 70°; O8-C9-C10-O11 59°; C9-C10-O11-H23 -51°; S2 on N5 equatorial; C10 on C9 equatorial,0.30
3,C1-S2-N5-C6 -97°; O8-C9-C10-O11 176°; C9-C10-O11-H23 89°; S2 on N5 axial; C10 on C9 axial; hydrogen bond O11-H···O4 2.05 Å,1.79
4,C1-S2-N5-C6 72°; O8-C9-C10-O11 179°; C9-C10-O11-H23 -74°; S2 on N5 equatorial; C10 on C9 equatorial,1.92
5,C1-S2-N5-C6 71°; O8-C9-C10-O11 179°; C9-C10-O11-H23 -176°; S2 on N5 equatorial; C10 on C9 equatorial,2.01